# Conformers (calculated, gas phase, atoms numbered as in the SMILES, hydrogens last, machine-learned potential, ±0.004 eV)

## CC(=O)[C@H]1O[C@H]1S(C)(=O)=O

conformer,shape,relative energy (eV)
1,C1-C2-C4-O5 30°; O5-C6-S7-C8 148°,0.000
2,C1-C2-C4-O5 -174°; O5-C6-S7-C8 -8°,0.018
3,C1-C2-C4-O5 19°; O5-C6-S7-C8 -64°,0.021

## CC(=O)[C@H]1O[C@@H]1S(C)(=O)=O

conformer,shape,relative energy (eV)
1,C1-C2-C4-O5 -14°; O5-C6-S7-C8 63°,0.000
2,C1-C2-C4-O5 153°; O5-C6-S7-C8 66°,0.010
3,C1-C2-C4-O5 -9°; O5-C6-S7-C8 -155°,0.084